Calculated electron affinities of radicals (gas phase, 298.15 K, machine-learned potential, ±2 kJ/mol):

| radical | anion | electron affinity (kJ/mol) |
| --- | --- | --- |
| C#Cc1nc(C([CH2])=O)co1 | C#Cc1nc(C([CH2-])=O)co1 | 212 |
| [C]#Cc1nc(C(C)=O)co1 | [C-]#Cc1nc(C(C)=O)co1 | 376 |